**Enthalpies of isomers, calculated (gas phase, 298.15 K)**

C12H10F3NO (±0.7 kcal/mol):

isomer: relative enthalpy (kcal/mol)
- OCc1ccc(-c2ccc(C(F)(F)F)cc2)[nH]1: 0.0
- Cc1ccc(-c2ccc(OC(F)(F)F)[nH]2)cc1: 1.0

C13H19F2N5O3 (±0.3 kcal/mol):

- CN[C@@H]1CN([C@](C)(C(=O)OC)c2ccn(C(F)F)n2)CN1C=O: 0.7
- CN[C@@H]1CN([C@@](C)(C(=O)OC)c2ccn(C(F)F)n2)CN1C=O: 0.0

C4H8FN (±0.16 kcal/mol):

- NCC/C=C\F: 0.0
- NCC/C=C/F: 0.3

C10H14N2O (±0.6 kcal/mol):

- CC(=O)Nc1ccc(C(C)C)cn1: 3.6
- CC(=O)c1cnc(C(C)(C)C)cn1: 21.7
- CC(=O)Nc1ncccc1C(C)C: 7.1
- CC(C)(C)c1cc(C(N)=O)ccn1: 4.1
- NCc1cc(C2CC2)cc(CO)n1: 43.5
- CC(=O)Nc1cc(C(C)C)ccn1: 2.5
- CC(C)(C)c1ccnc(C(N)=O)c1: 0.0
- CC(=O)Nc1ccnc(C(C)C)c1: 6.4